Reaction enthalpies from bond strengths (calculated, gas phase, 298.15 K, bond dissociation enthalpies in kcal/mol, machine-learned potential, ±0.5 kcal/mol)

COCC(O)CCN + OO → NCCC(O)CO + COO: ΔH -5.3 kcal/mol
  broken: C-O in COCC(O)CCN 85.9, O-O in OO 50.1
  formed: C-O in NCCC(O)CO 97.2, O-O in COO 44.1